Calculated positions (nm) and forces (kJ/mol/nm, ±9), one bond to hydrogen stretched or pressed. Atoms in the order of the SMILES, hydrogens last

molecule,bond,relaxed length (nm),length (nm),"force on H, away from its neighbour (kJ/mol/nm)",energy above the relaxed shape (kJ/mol)
COC(=O)/C=C/C(=O)OO,C5–H14,0.1081,0.0995,3770,14.9
COC(=O)CC(=O)/C=C\[S@](C)=O,C11–H22,0.1087,0.1305,-3866,51.5
CO/C(=C/Cc1ccccc1)C1CC1,C5–H20,0.1092,0.1200,-2482,15.1
COC[C@H]1C(=O)OC[C@H]1C,C1–H11,0.1093,0.0963,5997,34.4
C#C[C@H]1C=CCC[C@@H]1N,C5–H13,0.1084,0.1300,-3955,52.6
O=[N+]([O-])c1ccc([C@H]2C[C@H]2/C=C/S)cc1,C11–H22,0.1085,0.0998,3677,14.7
FC(F)/C=C\CCCl,C4–H10,0.1082,0.1406,-4602,100.9
[SiH3][C@H]1C[C@H]1/C=C\Br,C4–H14,0.1080,0.0950,6437,36.7

COC(=O)/C=C/C(=O)OO

16
positions, forces
C -0.2713 0.0436 -0.2294 -1 -25 -28
O -0.1520 -0.0152 -0.1758 18 -2 12
C -0.1091 0.0412 -0.0623 7 45 61
O -0.1636 0.1336 -0.0074 -19 7 -6
C 0.0144 -0.0254 -0.0141 -1362 2755 1891
C 0.0735 0.0169 0.0976 -30 85 52
C 0.1964 -0.0491 0.1451 5 -21 -5
O 0.2538 -0.1425 0.0944 -15 20 1
O 0.2399 0.0101 0.2578 -11 10 -5
O 0.3595 -0.0533 0.3044 4 10 21
H -0.2554 0.1492 -0.2489 -1 8 2
H -0.3534 0.0319 -0.1593 -3 8 6
H -0.2912 -0.0102 -0.3214 2 5 14
H 0.0513 -0.1014 -0.0667 1390 -2877 -2001
H 0.0336 0.0995 0.1546 9 -8 3
H 0.3706 -0.1223 0.2357 7 -20 -18

COC(=O)CC(=O)/C=C\[S@](C)=O

22
positions, forces
C 0.2287 0.3792 -0.0312 23 -23 8
O 0.0940 0.3301 -0.0258 -15 -31 -1
C 0.0836 0.1969 -0.0221 7 10 -4
O 0.1777 0.1217 -0.0228 -1 13 3
C -0.0613 0.1549 -0.0181 1 18 -14
C -0.0782 0.0080 0.0133 -26 -41 25
O -0.1355 -0.0276 0.1147 26 15 -24
C -0.0279 -0.0904 -0.0848 -7 3 6
C -0.0719 -0.2167 -0.0860 -39 65 22
S -0.2030 -0.2858 0.0144 178 -208 -13
C -0.0969 -0.3375 0.1508 2344 -2046 -1366
O -0.2423 -0.4092 -0.0574 -39 73 -1
H 0.2786 0.3420 -0.1203 0 3 3
H 0.2200 0.4871 -0.0341 -3 15 1
H 0.2837 0.3471 0.0568 -6 5 -11
H -0.1048 0.1771 -0.1159 3 1 7
H -0.1143 0.2137 0.0564 -5 4 2
H 0.0452 -0.0574 -0.1573 5 -6 0
H -0.0388 -0.2888 -0.1598 5 -30 -7
H -0.1616 -0.3904 0.2202 99 -158 -33
H -0.0536 -0.2496 0.1976 147 -53 -37
H -0.0060 -0.4182 0.1034 -2695 2372 1434

CO/C(=C/Cc1ccccc1)C1CC1

30
positions, forces
C 0.1805 -0.2000 0.2157 26 -23 6
O 0.1550 -0.0615 0.2254 -1 23 0
C 0.0456 -0.0135 0.1595 -14 -2 1
C -0.0383 -0.0897 0.0877 -98 -58 -33
C -0.1563 -0.0392 0.0096 -1675 -1378 370
C -0.1293 -0.0327 -0.1391 -69 -68 -6
C -0.2137 -0.0954 -0.2305 -3 4 4
C -0.1886 -0.0882 -0.3673 -11 -10 -38
C -0.0787 -0.0177 -0.4144 10 7 31
C 0.0062 0.0454 -0.3239 -4 -5 14
C -0.0187 0.0375 -0.1875 -20 -8 19
C 0.0349 0.1329 0.1769 6 29 14
C 0.1602 0.2174 0.1760 -6 -1 10
C 0.0843 0.1978 0.3037 23 -34 -21
H 0.2708 -0.2180 0.2732 -8 4 -7
H 0.1965 -0.2299 0.1119 -1 4 6
H 0.0982 -0.2581 0.2576 -10 -3 -3
H -0.0187 -0.1956 0.0786 5 14 0
H -0.1866 0.0594 0.0447 -79 -42 18
H -0.2503 -0.1115 0.0281 1934 1510 -376
H -0.2996 -0.1505 -0.1944 16 8 4
H -0.2549 -0.1381 -0.4367 4 7 9
H -0.0588 -0.0121 -0.5204 -4 -2 -21
H 0.0923 0.1003 -0.3597 0 3 2
H 0.0485 0.0852 -0.1172 5 0 -6
H -0.0519 0.1779 0.1316 -1 0 -4
H 0.1543 0.3134 0.1270 4 -13 4
H 0.2539 0.1649 0.1659 -12 6 5
H 0.1282 0.1327 0.3775 -4 9 -7
H 0.0266 0.2805 0.3422 -10 18 3

COC[C@H]1C(=O)OC[C@H]1C

22
positions, forces
C 0.1266 -0.1902 -0.2230 -5626 -683 289
O 0.0813 -0.1522 -0.0950 -118 42 171
C 0.1070 -0.0158 -0.0699 8 -44 -21
C 0.0569 0.0155 0.0689 0 -6 9
C 0.0794 0.1609 0.1059 24 -6 -6
O 0.1673 0.2336 0.0695 -17 -5 6
O -0.0187 0.2012 0.1899 -15 11 6
C -0.1090 0.0918 0.2152 46 -30 1
C -0.0924 -0.0034 0.0968 -5 36 6
C -0.1811 0.0372 -0.0201 4 22 8
H 0.2219 -0.1790 -0.2309 5940 703 -435
H 0.0780 -0.1308 -0.3011 -116 -35 -5
H 0.1013 -0.2948 -0.2367 -99 -16 -8
H 0.2140 0.0058 -0.0760 8 20 5
H 0.0565 0.0468 -0.1444 -3 8 -2
H 0.1141 -0.0442 0.1407 0 6 -8
H -0.0806 0.0451 0.3096 -7 7 -11
H -0.2088 0.1337 0.2239 -24 10 1
H -0.1144 -0.1058 0.1261 -1 -20 -1
H -0.1644 -0.0274 -0.1060 4 -8 -3
H -0.2860 0.0299 0.0082 -8 -4 0
H -0.1619 0.1404 -0.0502 5 -8 -1

C#C[C@H]1C=CCC[C@@H]1N

20
positions, forces
C -0.0847 0.0407 -0.3242 0 -3 -4
C -0.0699 0.0523 -0.2051 -7 -2 29
C -0.0492 0.0645 -0.0605 64 -11 -3
C -0.1653 0.0055 0.0162 -289 -86 90
C -0.1499 -0.0644 0.1287 -2853 -1316 1579
C -0.0166 -0.0911 0.1920 -110 -110 126
C 0.0924 -0.0027 0.1325 -47 30 -22
C 0.0833 -0.0004 -0.0191 -4 1 -25
N 0.1931 0.0774 -0.0746 21 -2 8
H -0.0989 0.0311 -0.4290 0 -1 -1
H -0.0409 0.1713 -0.0375 -3 0 8
H -0.2641 0.0221 -0.0247 36 5 4
H -0.2554 -0.1131 0.1871 3203 1482 -1785
H -0.0235 -0.0751 0.2997 9 4 -3
H 0.0088 -0.1967 0.1788 -10 5 -2
H 0.0824 0.0997 0.1689 5 4 -1
H 0.1910 -0.0383 0.1628 -7 -11 11
H 0.0812 -0.1041 -0.0555 1 5 2
H 0.1868 0.0789 -0.1757 -5 4 -9
H 0.2816 0.0343 -0.0513 -6 2 1

O=[N+]([O-])c1ccc([C@H]2C[C@H]2/C=C/S)cc1

26
positions, forces
O 0.1271 0.4644 0.0061 7 14 8
N 0.0767 0.4034 -0.0870 -13 -16 5
O 0.0733 0.4431 -0.2026 3 7 -14
C 0.0160 0.2730 -0.0579 -13 -18 16
C -0.0411 0.2012 -0.1616 24 27 -8
C -0.0974 0.0774 -0.1332 -9 -23 22
C -0.0968 0.0263 -0.0035 7 26 0
C -0.1572 -0.1059 0.0286 18 -18 -16
C -0.1480 -0.2208 -0.0671 6 7 -1
C -0.0675 -0.2245 0.0606 -51 -65 56
C 0.0788 -0.2096 0.0547 -1269 -2041 2551
C 0.1614 -0.2693 0.1411 -75 -76 82
S 0.3362 -0.2593 0.1449 -3 30 -30
C -0.0387 0.1020 0.0988 -10 -10 -42
C 0.0180 0.2257 0.0725 33 33 24
H -0.0406 0.2420 -0.2614 -6 -2 -5
H -0.1427 0.0200 -0.2128 -1 -3 -6
H -0.2472 -0.1005 0.0882 -12 5 8
H -0.0920 -0.2051 -0.1582 -7 -3 3
H -0.2325 -0.2872 -0.0762 2 4 0
H -0.1038 -0.2903 0.1384 -9 5 -4
H 0.1161 -0.1513 -0.0172 1360 2148 -2657
H 0.1224 -0.3327 0.2198 23 9 -9
H 0.3491 -0.1746 0.0420 8 -16 17
H -0.0368 0.0625 0.1993 0 -7 21
H 0.0639 0.2850 0.1501 -13 -17 -22

FC(F)/C=C\CCCl

15
positions, forces
F -0.2312 0.0478 0.1829 19 17 -40
C -0.1186 0.1037 0.1296 82 58 453
F -0.0986 0.2208 0.1955 -44 14 -67
C -0.0013 0.0144 0.1517 1620 163 3590
C 0.0498 -0.0678 0.0603 206 -24 327
C 0.0011 -0.0880 -0.0799 -60 46 -42
C 0.0974 -0.0323 -0.1835 -5 36 34
Cl 0.1026 0.1462 -0.1763 0 -16 -5
H -0.1388 0.1272 0.0254 54 -39 -18
H 0.0546 0.0221 0.2805 -1867 -227 -4200
H 0.1365 -0.1265 0.0885 -12 -3 -24
H -0.0082 -0.1953 -0.0986 6 -3 14
H -0.0974 -0.0447 -0.0955 -3 -7 -7
H 0.1989 -0.0672 -0.1669 16 -6 2
H 0.0663 -0.0583 -0.2841 -12 -8 -19

[SiH3][C@H]1C[C@H]1/C=C\Br

16
positions, forces
Si -0.1574 -0.1495 0.0174 2 -15 3
C -0.0810 -0.0001 0.0960 20 -42 10
C 0.0574 -0.0058 0.1558 -21 -56 -28
C 0.0343 0.0777 0.0331 240 -6155 -896
C 0.0913 0.0349 -0.0953 11 -107 -24
C 0.1289 0.1137 -0.1958 6 -4 1
Br 0.1146 0.3018 -0.1924 -11 -11 20
H -0.0511 -0.2426 -0.0260 0 0 -3
H -0.2396 -0.1136 -0.0998 -3 8 1
H -0.2428 -0.2185 0.1160 2 -2 -2
H -0.1505 0.0636 0.1495 3 14 -1
H 0.0751 0.0459 0.2489 -1 10 0
H 0.1137 -0.0973 0.1431 -6 4 8
H 0.0310 0.1717 0.0461 -244 6367 919
H 0.1055 -0.0715 -0.1106 8 -11 -20
H 0.1712 0.0767 -0.2878 -9 0 12